Conformers (calculated, isolated molecules, atoms numbered as in the SMILES, hydrogens last, machine-learned potential, ±0.4 kJ/mol)

CCO[C@@H]1CCC[C@H](NCC[Si@](C)(CC=O)c2coc(C)n2)C1

| conformer | shape | ΔE (kJ/mol) |
| --- | --- | --- |
| 1 | C1-C2-O3-C4 59°; C2-O3-C4-C5 178°; C7-C8-N9-C10 167°; C8-N9-C10-C11 99°; N9-C10-C11-Si12 43°; O3 on C4 equatorial; N9 on C8 equatorial | 0.00 |
| 2 | C1-C2-O3-C4 -84°; C2-O3-C4-C5 -86°; C7-C8-N9-C10 62°; C8-N9-C10-C11 173°; N9-C10-C11-Si12 -178°; O3 on C4 equatorial; N9 on C8 equatorial | 12.68 |
| 3 | C1-C2-O3-C4 59°; C2-O3-C4-C5 -177°; C7-C8-N9-C10 -175°; C8-N9-C10-C11 -53°; N9-C10-C11-Si12 164°; O3 on C4 equatorial; N9 on C8 equatorial | 14.63 |
| 4 | C1-C2-O3-C4 84°; C2-O3-C4-C5 -153°; C7-C8-N9-C10 -68°; C8-N9-C10-C11 -179°; N9-C10-C11-Si12 -173°; O3 on C4 equatorial; N9 on C8 equatorial | 15.49 |

COc1ccc(C(=O)C(=O)[C@@H]2CO2)cc1

| conformer | shape | ΔE (kJ/mol) |
| --- | --- | --- |
| 1 | C1-O2-C3-C4 -179°; C5-C6-C7-O8 3°; C6-C7-C9-O10 -64°; C7-C9-C11-C12 38° | 0.00 |
| 2 | C1-O2-C3-C4 0°; C5-C6-C7-O8 2°; C6-C7-C9-O10 -65°; C7-C9-C11-C12 37° | 0.71 |
| 3 | C1-O2-C3-C4 2°; C5-C6-C7-O8 6°; C6-C7-C9-O10 36°; C7-C9-C11-C12 -137° | 5.03 |
| 4 | C1-O2-C3-C4 0°; C5-C6-C7-O8 -5°; C6-C7-C9-O10 -36°; C7-C9-C11-C12 -135° | 7.01 |

CC[C@@H]1C[C@@H](S(C)(=O)=O)CCC1=O

| conformer | shape | ΔE (kJ/mol) |
| --- | --- | --- |
| 1 | C1-C2-C3-C4 -167°; C4-C5-S6-C7 -166° | 0.00 |
| 2 | C1-C2-C3-C4 -167°; C4-C5-S6-C7 -67° | 0.34 |
| 3 | C1-C2-C3-C4 -67°; C4-C5-S6-C7 -164° | 1.25 |
| 4 | C1-C2-C3-C4 -64°; C4-C5-S6-C7 -65° | 1.49 |
| 5 | C1-C2-C3-C4 -176°; C4-C5-S6-C7 63° | 3.04 |

CC[C@@H]1C[C@H](S(C)(=O)=O)CCC1=O

| conformer | shape | ΔE (kJ/mol) |
| --- | --- | --- |
| 1 | C1-C2-C3-C4 -166°; C4-C5-S6-C7 -63° | 0.00 |
| 2 | C1-C2-C3-C4 -165°; C4-C5-S6-C7 63° | 0.22 |
| 3 | C1-C2-C3-C4 -165°; C4-C5-S6-C7 175° | 0.34 |
| 4 | C1-C2-C3-C4 -64°; C4-C5-S6-C7 -63° | 1.20 |
| 5 | C1-C2-C3-C4 53°; C4-C5-S6-C7 -63° | 2.92 |